Heats of reaction, computed (gas phase, 298.15 K, ±2 kJ/mol):

| reaction | type | heat of reaction (kJ/mol) |
| --- | --- | --- |
| N#CCC(=O)CC=O + O → N#CCC(=O)CC(O)O | hydration of the carbonyl group | -40.8 |
| N#CCC(=O)CC=O + C → CC(=O)CC#N + CC=O | exchange of groups with methane | 2.2 |
| N#CCC(=O)CC=O + CN → CN=CCC(=O)CC#N + O | imine formation with methylamine | -29.1 |
| N#CCC(=O)CC=O + C#N → N#CCC(=O)CC(O)C#N | addition of hydrogen cyanide to the carbonyl group | -59.1 |
| N#CCC(=O)CC=O + OO → N#CCC(=O)CC(=O)O + O | oxidation of the C(=O)-H group with hydrogen peroxide | -369.5 |
| N#CCC(=O)CC=O + [H][H] → N#CCC(=O)CCO | hydrogenation of the C=O bond | -83.1 |
| N#CCC(=O)CC=O + O → NC(=O)CC(=O)CC=O | addition of water to the C≡N bond | -80.9 |
| N#CCC(=O)CC=O + C#N → N#CCC(O)(C#N)CC=O | addition of hydrogen cyanide to the carbonyl group | -49.8 |
| N#CCC(=O)CCl + NO → N#CCC(CCl)=NO + O | oxime formation | -54.9 |
| N#CCC(=O)CCl + CO → COC(O)(CCl)CC#N | addition of methanol to the carbonyl group | -57.9 |
| N#CCC(=O)CCl + C → CCCl + N#CCC=O | exchange of groups with methane | 25.5 |
| N#CCC(=O)CCl + ClCl → N#CC(Cl)C(=O)CCl + Cl | chlorination of a saturated carbon | -83.2 |
| N#CCC(=O)CCl + C#N → N#CCC(O)(C#N)CCl | addition of hydrogen cyanide to the carbonyl group | -50.8 |
| N#CCC(=O)CCl + CN → CN=C(CCl)CC#N + O | imine formation with methylamine | -12.1 |
| N#CCC(=O)CCl + O → NC(=O)CC(=O)CCl | addition of water to the C≡N bond | -83.8 |
| N#CCC(=O)CCl + ClCl → N#CCC(=O)C(Cl)Cl + Cl | chlorination of a saturated carbon | -97.3 |
| N#CCC(=O)CO + C#N → N#CCC(O)(C#N)CO | addition of hydrogen cyanide to the carbonyl group | -47.1 |
| N#CCC(=O)CO + ClCl → N#CCC(=O)C(O)Cl + Cl | chlorination of a saturated carbon | -128.1 |
| N#CCC(=O)CO + O → N#CCC(O)(O)CO | hydration of the carbonyl group | -39.2 |
| N#CCC(=O)CO + C → CCO + N#CCC=O | exchange of groups with methane | 44.9 |
| N#CCC(=O)CO + CO → COC(O)(CO)CC#N | addition of methanol to the carbonyl group | -51.1 |
| N#CCC(=O)CO + CN → CN=C(CO)CC#N + O | imine formation with methylamine | -8.3 |
| N#CCC(=O)CO + [H][H] → N#CCC(O)CO | hydrogenation of the C=O bond | -75.9 |
| N#CCC(=O)CO + ClCl → N#CC(Cl)C(=O)CO + Cl | chlorination of a saturated carbon | -82.7 |
| N#CCCC(=O)Br + ClCl → N#CC(Cl)CC(=O)Br + Cl | chlorination of a saturated carbon | -91.7 |
| N#CCCC(=O)Br + O → NC(=O)CCC(=O)Br | addition of water to the C≡N bond | -83.2 |
| N#CCCC(=O)Br + ClCl → N#CCC(Cl)C(=O)Br + Cl | chlorination of a saturated carbon | -95.1 |
| N#CCCC(=O)Br + Cl → N#CCCC(=O)Cl + Br | exchange of bromine for chlorine | 3.5 |
| N#CCCC(=O)Br + C → C#N + CCCC(=O)Br | exchange of groups with methane | 30.5 |
| N#CCCC(=O)Br + C → CC(=O)Br + CCC#N | exchange of groups with methane | 1.8 |
| NC(=O)CC(=O)C(N)=O + O → N + NC(=O)C(=O)CC(=O)O | hydrolysis of the C(=O)-N bond | 13.8 |
| NC(=O)CC(=O)C(N)=O + NO → NC(=O)CC(=NO)C(N)=O + O | oxime formation | -57.1 |
| NC(=O)CC(=O)C(N)=O + CN → CN=C(CC(N)=O)C(N)=O + O | imine formation with methylamine | -28.8 |
| NC(=O)CC(=O)C(N)=O + O → NC(=O)CC(O)(O)C(N)=O | hydration of the carbonyl group | -39.6 |
| NC(=O)CC(=O)C(N)=O + CO → COC(O)(CC(N)=O)C(N)=O | addition of methanol to the carbonyl group | -59.1 |
| NC(=O)CC(=O)C(N)=O + C → CC(=O)CC(N)=O + NC=O | exchange of groups with methane | 23.5 |
| NC(=O)CC(=O)C(N)=O + ClCl → NC(=O)C(=O)C(Cl)C(N)=O + Cl | chlorination of a saturated carbon | -98.1 |
| NC(=O)CC(=O)C(N)=O + [H][H] → NC(=O)CC(O)C(N)=O | hydrogenation of the C=O bond | -87.3 |
| NC(=O)CC(=O)S + ClCl → NC(=O)C(Cl)C(=O)S + Cl | chlorination of a saturated carbon | -92.5 |
| NC(=O)CC(=O)S + C → CCC(N)=O + O=CS | exchange of groups with methane | 40.1 |
| NC(=O)CC(=O)S + O → N + O=C(O)CC(=O)S | hydrolysis of the C(=O)-N bond | 18.9 |
| NC(=O)CC(=O)S + C → CCC(=O)S + NC=O | exchange of groups with methane | 32.5 |
| NC(=O)COC(F)(F)F + C → CC(N)=O + COC(F)(F)F | exchange of groups with methane | 13.0 |
| NC(=O)COC(F)(F)F + O → N + O=C(O)COC(F)(F)F | hydrolysis of the C(=O)-N bond | 20.3 |
| NC(=O)COC(F)(F)F + C → CCOC(F)(F)F + NC=O | exchange of groups with methane | 24.1 |
| NC(=O)COC(F)(F)F + ClCl → NC(=O)C(Cl)OC(F)(F)F + Cl | chlorination of a saturated carbon | -102.5 |
| NC(=O)CS + C → CC(N)=O + CS | exchange of groups with methane | 13.8 |
| NC(=O)CS + O → N + O=C(O)CS | hydrolysis of the C(=O)-N bond | 12.8 |
| NC(=O)CS + C → CCS + NC=O | exchange of groups with methane | 34.7 |
| NC(=O)CS + ClCl → NC(=O)C(S)Cl + Cl | chlorination of a saturated carbon | -104.0 |
| NCC(=O)Br + C → CCN + O=CBr | exchange of groups with methane | 51.3 |
| NCC(=O)Br + Cl → NCC(=O)Cl + Br | exchange of bromine for chlorine | 4.8 |
| NCC(=O)Br + C → CC(=O)Br + CN | exchange of groups with methane | 21.7 |
| NCC(=O)Br + ClCl → NC(Cl)C(=O)Br + Cl | chlorination of a saturated carbon | -118.3 |
| NCC(=O)C1CC1 + [H][H] → NCC(O)C1CC1 | hydrogenation of the C=O bond | -53.2 |
| NCC(=O)C1CC1 + [H][H] → CC(C)C(=O)CN | opening of the three-membered ring with hydrogen | -143.1 |
| NCC(=O)C1CC1 + NO → NCC(=NO)C1CC1 + O | oxime formation | -27.2 |
| NCC(=O)C1CC1 + C → CC1CC1 + NCC=O | exchange of groups with methane | 53.9 |
| NCC(=O)C1CC1 + CO → COC(O)(CN)C1CC1 | addition of methanol to the carbonyl group | -40.9 |
| NCC(=O)C1CC1 + C#N → N#CC(O)(CN)C1CC1 | addition of hydrogen cyanide to the carbonyl group | -45.7 |
| NCC(=O)C1CC1 + O → NCC(O)(O)C1CC1 | hydration of the carbonyl group | -26.0 |
| NCC(=O)C1CC1 + ClCl → NC(Cl)C(=O)C1CC1 + Cl | chlorination of a saturated carbon | -137.7 |
| NCC(=O)CBr + [H][H] → NCC(O)CBr | hydrogenation of the C=O bond | -79.9 |
| NCC(=O)CBr + ClCl → NCC(=O)C(Cl)Br + Cl | chlorination of a saturated carbon | -104.0 |
| NCC(=O)CBr + ClCl → NC(Cl)C(=O)CBr + Cl | chlorination of a saturated carbon | -138.5 |
| NCC(=O)CBr + CO → COC(O)(CN)CBr | addition of methanol to the carbonyl group | -59.5 |
| NCC(=O)CBr + N → NCC(=O)CN + Br | exchange of bromine for amino | 8.7 |
| NCC(=O)CBr + C → CC(=O)CBr + CN | exchange of groups with methane | 18.9 |
| NCC(=O)CBr + O → NCC(O)(O)CBr | hydration of the carbonyl group | -45.4 |
| NCC(=O)CBr + C#N → N#CC(O)(CN)CBr | addition of hydrogen cyanide to the carbonyl group | -59.4 |
| NCC(=O)CC1CC1 + O → NCC(O)(O)CC1CC1 | hydration of the carbonyl group | -40.6 |
| NCC(=O)CC1CC1 + C#N → N#CC(O)(CN)CC1CC1 | addition of hydrogen cyanide to the carbonyl group | -63.1 |
| NCC(=O)CC1CC1 + [H][H] → CC(C)CC(=O)CN | opening of the three-membered ring with hydrogen | -161.8 |
| NCC(=O)CC1CC1 + C → CCN + O=CCC1CC1 | exchange of groups with methane | 41.6 |
| NCC(=O)CC1CC1 + [H][H] → CCCCC(=O)CN | opening of the three-membered ring with hydrogen | -154.4 |
| NCC(=O)CC1CC1 + CN → CN=C(CN)CC1CC1 + O | imine formation with methylamine | 0.3 |
| NCC(=O)CC1CC1 + ClCl → NCC(=O)C(Cl)C1CC1 + Cl | chlorination of a saturated carbon | -119.6 |
| NCC(=O)CC1CC1 + NO → NCC(CC1CC1)=NO + O | oxime formation | -41.4 |